## Electron affinities of radicals, calculated (isolated molecules, 298.15 K, machine-learned potential, ±0.02 eV)

radical	anion	electron affinity (eV)
[S]c1ccc2ccc(Br)cc2n1	[S-]c1ccc2ccc(Br)cc2n1	3.039
NCCO[SiH2][O]	NCCO[SiH2][O-]	3.467
C=Cc1ccc2ccc(C[NH])nc2c1	C=Cc1ccc2ccc(C[NH-])nc2c1	1.332